Relaxed molecules: computed positions (Å); atoms in the order of the SMILES, hydrogens last

28
C9H14BNO3
C -4.270 -1.267 -1.015
C -2.934 -0.746 -0.567
C -2.449 0.476 -1.026
C -1.197 0.945 -0.644
C -0.397 0.199 0.218
C 0.996 0.665 0.597
N 1.255 0.318 1.979
O 1.030 2.072 0.356
C 2.040 -0.031 -0.290
B 3.539 0.396 -0.070
O 4.597 -0.237 -0.655
O 3.830 1.470 0.728
C -0.877 -1.023 0.687
C -2.129 -1.485 0.299
H -4.725 -1.894 -0.249
H -4.169 -1.869 -1.918
H -4.955 -0.451 -1.239
H -3.060 1.074 -1.690
H -0.841 1.900 -1.000
H 0.560 0.759 2.568
H 2.161 0.676 2.255
H 1.926 2.362 0.555
H 1.939 -1.112 -0.165
H 1.778 0.180 -1.332
H 4.340 -0.985 -1.194
H 4.773 1.645 0.767
H -0.270 -1.604 1.367
H -2.489 -2.432 0.681

Bonds of each atom but hydrogen, with their lengths:
C1: C2 1.502, H15 1.089, H16 1.090, H17 1.089
C2: C1 1.502, C3 1.393, C14 1.394
C3: C2 1.393, C4 1.390, H18 1.083
C4: C3 1.390, C5 1.393, H19 1.080
C5: C4 1.393, C6 1.517, C13 1.394
C6: C5 1.517, N7 1.448, O8 1.428, C9 1.537
N7: C6 1.448, H20 1.012, H21 1.013
O8: C6 1.428, H22 0.963
C9: C6 1.537, B10 1.574, H23 1.093, H24 1.095
B10: C9 1.574, O11 1.365, O12 1.369
O11: B10 1.365, H25 0.957
O12: B10 1.369, H26 0.960
C13: C5 1.394, C14 1.390, H27 1.081
C14: C2 1.394, C13 1.390, H28 1.083

Aromatic bonds: C2:C3, C2:C14, C3:C4, C4:C5, C5:C13, C13:C14

SMILES: Cc1ccc([C@](N)(O)CB(O)O)cc1


26
C9H16O
C 2.364 -0.786 -1.354
C 2.021 -1.955 -0.817
C 0.739 -2.215 -0.080
C -0.136 -3.204 -0.826
O -0.032 -1.035 0.094
C 0.419 -0.192 1.068
C -0.050 1.048 1.203
C -1.073 1.688 0.313
C -0.523 2.977 -0.293
C -2.359 1.969 1.088
H 1.724 0.080 -1.266
H 3.296 -0.675 -1.888
H 2.679 -2.811 -0.912
H 0.978 -2.624 0.910
H -1.034 -3.421 -0.252
H 0.406 -4.131 -1.002
H -0.424 -2.782 -1.788
H 1.169 -0.605 1.733
H 0.339 1.630 2.031
H -1.300 0.991 -0.494
H -0.273 3.693 0.493
H 0.380 2.787 -0.873
H -1.261 3.443 -0.947
H -2.160 2.637 1.927
H -3.101 2.447 0.446
H -2.786 1.049 1.483

Bonds of each atom but hydrogen, with their lengths:
C1: C2 1.331, H11 1.080, H12 1.080
C2: C1 1.331, C3 1.501, H13 1.084
C3: C2 1.501, C4 1.517, O5 1.420, H14 1.097
C4: C3 1.517, H15 1.088, H16 1.088, H17 1.089
O5: C3 1.420, C6 1.365
C6: O5 1.365, C7 1.333, H18 1.084
C7: C6 1.333, C8 1.499, H19 1.084
C8: C7 1.499, C9 1.527, C10 1.528, H20 1.090
C9: C8 1.527, H21 1.092, H22 1.090, H23 1.091
C10: C8 1.528, H24 1.091, H25 1.091, H26 1.088

Double bonds: C1=C2, C6=C7

C3 [C@H]: H14, C4, O5 anticlockwise seen from C2
C6=C7 Z: O5 and C8 on the same side

SMILES: C=C[C@H](C)O/C=C\C(C)C


19
C6H9NO3
C 1.475 -1.810 1.907
C 0.850 -0.503 1.503
O 1.500 0.511 1.370
C -0.649 -0.515 1.275
C -1.109 0.672 0.460
C -0.589 0.634 -0.947
O 0.030 -0.341 -1.375
N -0.892 1.771 -1.691
C -0.447 1.821 -2.901
O 0.269 0.923 -3.537
H 2.486 -1.647 2.266
H 1.500 -2.461 1.032
H 0.875 -2.308 2.668
H -1.121 -0.506 2.261
H -0.929 -1.456 0.801
H -0.777 1.611 0.901
H -2.198 0.726 0.401
H -0.664 2.695 -3.503
H 0.388 0.179 -2.891

Bonds of each atom but hydrogen, with their lengths:
C1: C2 1.504, H11 1.085, H12 1.091, H13 1.090
C2: C1 1.504, O3 1.212, C4 1.516
O3: C2 1.212
C4: C2 1.516, C5 1.512, H14 1.093, H15 1.090
C5: C4 1.512, C6 1.500, H16 1.089, H17 1.092
C6: C5 1.500, O7 1.232, N8 1.392
O7: C6 1.232
N8: C6 1.392, C9 1.290
C9: N8 1.290, O10 1.313, H18 1.083
O10: C9 1.313, H19 0.992

Double bonds: C2=O3, C6=O7, N8=C9

N8=C9 Z: C6 and O10 on the same side

SMILES: CC(=O)CCC(=O)/N=C\O